Proton affinities of O=C(O)N1CCCCC1, calculated (gas phase, 298.15 K, machine-learned potential, ±0.02 eV)

| ion formed | atom | proton affinity (eV) |
| --- | --- | --- |
| OC(=[OH+])N1CCCCC1 | O | 9.068 |